Computed bond strengths (isolated molecules, 298.15 K, ±0.02 eV):

ON1CCC(Cl)CC1

| bond | radicals formed | bond dissociation enthalpy (eV) |
| --- | --- | --- |
| C-H | ON1C[CH]C(Cl)CC1 + [H] (hydrogen atom) | 4.312 |
| C-H | ON1CC[C](Cl)CC1 + [H] (hydrogen atom) | 4.196 |
| C-H | ON1[CH]CC(Cl)CC1 + [H] (hydrogen atom) | 4.128 |
| C-Cl | ON1CC[CH]CC1 + [Cl] (chlorine atom) | 3.720 |
| O-H | [O]N1CCC(Cl)CC1 + [H] (hydrogen atom) | 3.246 |
| N-O | [OH] (hydroxyl radical) + ClC1CC[N]CC1 | 2.751 |

CCOC(=O)COS(=O)(=O)O

| bond | radicals formed | bond dissociation enthalpy (eV) |
| --- | --- | --- |
| O-H | CCOC(=O)COS([O])(=O)=O + [H] (hydrogen atom) | 5.009 |
| C-O | CC[O] + O=[C]COS(=O)(=O)O | 4.540 |
| C-H | [CH2]COC(=O)COS(=O)(=O)O + [H] (hydrogen atom) | 4.471 |
| C-H | C[CH]OC(=O)COS(=O)(=O)O + [H] (hydrogen atom) | 4.295 |
| C-O | [CH2]C (ethyl radical) + [O]C(=O)COS(=O)(=O)O | 4.206 |
| O-S | CCOC(=O)CO[S](=O)=O + [OH] (hydroxyl radical) | 4.201 |
| C-C | CCO[C]=O + [CH2]OS(=O)(=O)O | 4.189 |
| C-H | CCOC(=O)[CH]OS(=O)(=O)O + [H] (hydrogen atom) | 4.079 |
| C-C | [CH3] (methyl radical) + [CH2]OC(=O)COS(=O)(=O)O | 3.999 |
| O-S | CCOC(=O)C[O] + O=[S](=O)O | 3.903 |
| C-O | [CH2]C(=O)OCC + [O]S(=O)(=O)O | 3.813 |

Clc1cccc(CCc2ccccc2)c1

| bond | radicals formed | bond dissociation enthalpy (eV) |
| --- | --- | --- |
| C-H | Clc1[c]ccc(CCc2ccccc2)c1 + [H] (hydrogen atom) | 4.971 |
| C-H | Clc1[c]c(CCc2ccccc2)ccc1 + [H] (hydrogen atom) | 4.955 |
| C-H | Clc1cc[c]c(CCc2ccccc2)c1 + [H] (hydrogen atom) | 4.907 |
| C-H | Clc1cccc(CCc2cc[c]cc2)c1 + [H] (hydrogen atom) | 4.899 |
| C-H | Clc1c[c]cc(CCc2ccccc2)c1 + [H] (hydrogen atom) | 4.886 |
| C-H | Clc1cccc(CCc2c[c]ccc2)c1 + [H] (hydrogen atom) | 4.879 |
| C-H | Clc1cccc(CCc2[c]cccc2)c1 + [H] (hydrogen atom) | 4.873 |
| C-C | Clc1c[c]ccc1 + [CH2]Cc1ccccc1 | 4.536 |
| C-C | [CH2]Cc1cccc(Cl)c1 + [c]1ccccc1 (phenyl radical) | 4.517 |
| C-Cl | [Cl] (chlorine atom) + [c]1cccc(CCc2ccccc2)c1 | 4.213 |
| C-H | Clc1cccc(C[CH]c2ccccc2)c1 + [H] (hydrogen atom) | 3.872 |
| C-H | Clc1cccc([CH]Cc2ccccc2)c1 + [H] (hydrogen atom) | 3.868 |
| C-C | [CH2]c1cccc(Cl)c1 + [CH2]c1ccccc1 (benzyl radical) | 2.887 |

Cc1ccc(C2C=CCC2)cc1

| bond | radicals formed | bond dissociation enthalpy (eV) |
| --- | --- | --- |
| C-H | Cc1ccc(C2[C]=CCC2)cc1 + [H] (hydrogen atom) | 4.955 |
| C-H | Cc1ccc(C2C=[C]CC2)cc1 + [H] (hydrogen atom) | 4.925 |
| C-H | Cc1c[c]c(C2C=CCC2)cc1 + [H] (hydrogen atom) | 4.874 |
| C-H | Cc1[c]cc(C2C=CCC2)cc1 + [H] (hydrogen atom) | 4.865 |
| C-C | [CH3] (methyl radical) + [c]1ccc(C2C=CCC2)cc1 | 4.477 |
| C-H | Cc1ccc(C2[CH]CC=C2)cc1 + [H] (hydrogen atom) | 4.216 |
| C-H | [CH2]c1ccc(C2C=CCC2)cc1 + [H] (hydrogen atom) | 3.868 |
| C-C | Cc1cc[c]cc1 + [CH]1C=CCC1 | 3.795 |
| C-H | Cc1ccc(C2C=C[CH]C2)cc1 + [H] (hydrogen atom) | 3.672 |
| C-H | Cc1ccc([C]2C=CCC2)cc1 + [H] (hydrogen atom) | 3.283 |

C#CC(=S)CCN

| bond | radicals formed | bond dissociation enthalpy (eV) |
| --- | --- | --- |
| C-H | [C]#CC(=S)CCN + [H] (hydrogen atom) | 5.478 |
| C-C | [C]#C + NCC[C]=S | 5.148 |
| N-H | C#CC(=S)CC[NH] + [H] (hydrogen atom) | 4.371 |
| C-N | C#CC(=S)C[CH2] + [NH2] (amino radical) | 3.758 |
| C-H | C#CC(=S)C[CH]N + [H] (hydrogen atom) | 3.755 |
| C-H | C#CC(=S)[CH]CN + [H] (hydrogen atom) | 3.527 |
| C-C | C#C[C]=S + [CH2]CN | 3.424 |
| C-C | C#CC([CH2])=S + [CH2]N | 2.842 |

COc1cc(C(N)=O)ccc1NC(C)=O

| bond | radicals formed | bond dissociation enthalpy (eV) |
| --- | --- | --- |
| C-H | COc1cc(C(N)=O)c[c]c1NC(C)=O + [H] (hydrogen atom) | 4.929 |
| C-H | COc1[c]c(C(N)=O)ccc1NC(C)=O + [H] (hydrogen atom) | 4.896 |
| C-N | COc1[c]ccc(C(N)=O)c1 + CC([NH])=O | 4.889 |
| C-H | COc1cc(C(N)=O)[c]cc1NC(C)=O + [H] (hydrogen atom) | 4.835 |
| N-H | COc1cc(C([NH])=O)ccc1NC(C)=O + [H] (hydrogen atom) | 4.787 |
| C-O | C[O] (methoxy radical) + CC(=O)Nc1[c]cc(C(N)=O)cc1 | 4.528 |
| C-C | COc1c[c]ccc1NC(C)=O + N[C]=O | 4.454 |
| C-H | [CH2]Oc1cc(C(N)=O)ccc1NC(C)=O + [H] (hydrogen atom) | 4.287 |
| N-H | COc1cc(C(N)=O)ccc1[N]C(C)=O + [H] (hydrogen atom) | 4.287 |
| C-N | COc1cc([C]=O)ccc1NC(C)=O + [NH2] (amino radical) | 4.253 |
| C-H | [CH2]C(=O)Nc1ccc(C(N)=O)cc1OC + [H] (hydrogen atom) | 4.241 |
| C-C | COc1cc(C(N)=O)ccc1N[C]=O + [CH3] (methyl radical) | 3.835 |
| C-N | COc1cc(C(N)=O)ccc1[NH] + C[C]=O (acetyl radical) | 3.587 |
| C-O | [CH3] (methyl radical) + CC(=O)Nc1ccc(C(N)=O)cc1[O] | 2.579 |

CS(=O)(=O)C=NN

| bond | radicals formed | bond dissociation enthalpy (eV) |
| --- | --- | --- |
| C-H | CS(=O)(=O)[C]=NN + [H] (hydrogen atom) | 4.520 |
| C-H | [CH2]S(=O)(=O)C=NN + [H] (hydrogen atom) | 4.518 |
| N-H | CS(=O)(=O)C=N[NH] + [H] (hydrogen atom) | 4.048 |
| C-S | C[S](=O)=O + [CH]=NN | 3.111 |
| C-S | [CH3] (methyl radical) + NN=C[S](=O)=O | 3.067 |
| N-N | CS(=O)(=O)C=[N] + [NH2] (amino radical) | 2.826 |